# Geometry and vibrations (computed, isolated molecules, Å, at the energy minimum)

## FC(F)(F)c1ccc(C2CCCCC2)cc1, C13H15F3

Vibrational wavenumbers, cm⁻¹: 8, 33, 56, 75, 138, 166, 206, 231, 257, 274, 354, 387, 404, 413, 425, 444, 481, 503, 530, 585, 612, 645, 665, 760, 766, 799, 802, 849, 851, 855, 878, 908, 916, 941, 976, 991, 1023, 1037, 1053, 1069, 1092, 1093, 1122, 1123, 1162, 1174, 1203, 1206, 1210, 1232, 1262, 1293, 1302, 1315, 1335, 1341, 1359, 1362, 1369, 1378, 1388, 1390, 1401, 1452, 1486, 1490, 1492, 1496, 1510, 1559, 1628, 1668, 3007, 3017, 3018, 3022, 3023, 3026, 3072, 3075, 3077, 3077, 3083, 3179, 3183, 3209, 3210
Zero-point energy: 6.976 eV
Entropy at 298.15 K (vibrations below 60 cm^-1 counted as 60): 491.9 J/(mol K)
Rotational constants (GHz): 1.696, 0.199, 0.199

31
C13H15F3
F -0.9175 -2.1459 4.9447
C -1.8111 -1.3588 4.3343
F -2.9739 -2.0205 4.3099
F -1.9916 -0.2925 5.1298
C -1.3629 -0.9604 2.9617
C -2.3037 -0.6832 1.9786
C -1.8806 -0.2792 0.7179
C -0.5257 -0.1447 0.4192
C -0.0791 0.2850 -0.9542
C 0.6789 1.6162 -0.9198
C 1.1005 2.0498 -2.3198
C 1.9343 0.9727 -3.0051
C 1.1868 -0.3557 -3.0413
C 0.7712 -0.7894 -1.6399
C 0.4043 -0.4247 1.4237
C -0.0056 -0.8286 2.6860
H -3.3571 -0.7890 2.1930
H -2.6155 -0.0683 -0.0480
H -0.9789 0.4323 -1.5618
H 1.5680 1.5029 -0.2919
H 0.0566 2.3809 -0.4513
H 0.2056 2.2458 -2.9182
H 1.6570 2.9866 -2.2681
H 2.2003 1.2858 -4.0155
H 2.8718 0.8411 -2.4563
H 0.2930 -0.2491 -3.6635
H 1.8035 -1.1277 -3.5033
H 1.6672 -0.9707 -1.0382
H 0.2181 -1.7298 -1.6734
H 1.4623 -0.3316 1.2192
H 0.7241 -1.0491 3.4515

## FC(F)[C@H]1CC[C@@H]([C@@H]2CO2)CC1, C9H14F2O

Vibrational wavenumbers, cm⁻¹: 55, 60, 75, 168, 176, 180, 260, 272, 339, 378, 412, 424, 450, 525, 532, 598, 629, 801, 818, 839, 867, 905, 925, 953, 968, 983, 1027, 1061, 1088, 1094, 1103, 1116, 1119, 1160, 1164, 1176, 1182, 1202, 1217, 1264, 1294, 1296, 1310, 1330, 1342, 1352, 1372, 1385, 1394, 1396, 1404, 1448, 1471, 1488, 1498, 1499, 1513, 1535, 3018, 3020, 3027, 3030, 3036, 3047, 3075, 3076, 3090, 3097, 3099, 3109, 3129, 3204
Zero-point energy: 6.072 eV
Entropy at 298.15 K (vibrations below 60 cm^-1 counted as 60): 439.9 J/(mol K)
Rotational constants (GHz): 2.086, 0.454, 0.422

26
C9H14F2O
F -1.9511 0.6916 3.2819
C -0.8259 1.1443 2.6626
F 0.0784 1.4079 3.6451
C -0.2901 0.1080 1.7117
C -1.3332 -0.2296 0.6488
C -0.7940 -1.2588 -0.3416
C 0.5216 -0.8232 -0.9911
C 0.3080 0.2976 -1.9720
C 0.1336 0.0311 -3.3976
O 1.3791 0.5239 -2.8929
C 1.5460 -0.4381 0.0784
C 1.0056 0.5927 1.0652
H -1.0732 2.0902 2.1770
H -0.0828 -0.7858 2.3093
H -2.2389 -0.6075 1.1216
H -1.6131 0.6876 0.1207
H -1.5410 -1.4632 -1.1111
H -0.6214 -2.1982 0.1899
H 0.9255 -1.6594 -1.5675
H -0.1199 1.2178 -1.5873
H -0.4146 0.7292 -4.0167
H 0.1589 -0.9954 -3.7432
H 1.8275 -1.3388 0.6304
H 2.4490 -0.0622 -0.4037
H 0.8154 1.5395 0.5497
H 1.7504 0.7988 1.8327

## FC(F)[C@H]1CC[C@H]([C@@H]2CO2)CC1, C9H14F2O

Vibrational wavenumbers, cm⁻¹: 57, 63, 85, 137, 174, 193, 233, 248, 329, 410, 429, 439, 444, 489, 509, 570, 599, 805, 811, 849, 878, 914, 918, 956, 979, 999, 1031, 1074, 1080, 1096, 1107, 1127, 1129, 1158, 1170, 1181, 1185, 1202, 1247, 1252, 1278, 1290, 1314, 1324, 1329, 1340, 1380, 1385, 1394, 1401, 1403, 1447, 1464, 1489, 1494, 1500, 1510, 1535, 3009, 3010, 3012, 3018, 3024, 3035, 3074, 3077, 3089, 3097, 3099, 3107, 3110, 3204
Zero-point energy: 6.063 eV
Entropy at 298.15 K (vibrations below 60 cm^-1 counted as 60): 441.5 J/(mol K)
Rotational constants (GHz): 2.659, 0.398, 0.360

26
C9H14F2O
F 0.2976 3.0714 -2.6734
C -0.2423 1.8218 -2.6695
F 0.1116 1.2424 -3.8499
C 0.2826 1.0227 -1.5068
C -0.0811 1.6976 -0.1859
C 0.4162 0.8811 1.0010
C -0.1196 -0.5476 0.9622
C 0.3997 -1.3451 2.1217
C -0.4229 -2.3404 2.8041
O -0.1790 -1.0601 3.3973
C 0.2415 -1.2172 -0.3614
C -0.2558 -0.4055 -1.5521
H -1.3284 1.9299 -2.6659
H 1.3721 1.0003 -1.6120
H 0.3319 2.7050 -0.1552
H -1.1705 1.7944 -0.1247
H 1.5108 0.8495 0.9844
H 0.1243 1.3556 1.9382
H -1.2110 -0.5103 1.0529
H 1.4789 -1.4734 2.1551
H -1.4408 -2.4970 2.4681
H 0.0442 -3.1736 3.3124
H 1.3299 -1.3184 -0.4245
H -0.1731 -2.2262 -0.3966
H -1.3505 -0.3727 -1.5327
H 0.0337 -0.8843 -2.4867

## FC(F)[C@H]1CC[C@@H](Cl)CC1, C7H11ClF2

Vibrational wavenumbers, cm⁻¹: 70, 72, 168, 183, 203, 319, 343, 354, 411, 446, 468, 526, 590, 598, 729, 796, 845, 904, 927, 948, 978, 1055, 1080, 1087, 1110, 1119, 1127, 1175, 1183, 1219, 1236, 1281, 1311, 1325, 1330, 1362, 1378, 1391, 1396, 1400, 1407, 1448, 1478, 1490, 1494, 1509, 3024, 3026, 3029, 3041, 3045, 3081, 3100, 3101, 3105, 3107, 3110
Zero-point energy: 4.776 eV
Entropy at 298.15 K (vibrations below 60 cm^-1 counted as 60): 403.7 J/(mol K)
Rotational constants (GHz): 2.213, 0.605, 0.561

21
C7H11ClF2
F 2.4770 -0.7854 -1.9672
C 1.5999 -1.3886 -1.1184
F 2.3267 -2.2532 -0.3584
C 0.9162 -0.3659 -0.2510
C 0.1455 0.6301 -1.1155
C -0.5828 1.6539 -0.2540
C -1.4884 1.0032 0.7782
Cl -2.8918 0.2237 -0.0474
C -0.7438 -0.0292 1.6082
C -0.0152 -1.0524 0.7463
H 0.9054 -1.9770 -1.7203
H 1.7073 0.1606 0.2931
H 0.8251 1.1383 -1.7979
H -0.5828 0.0887 -1.7246
H 0.1502 2.2524 0.2957
H -1.1610 2.3368 -0.8746
H -1.9386 1.7558 1.4200
H -0.0161 0.5154 2.2176
H -1.4345 -0.5234 2.2898
H -0.7488 -1.6510 0.2000
H 0.5508 -1.7329 1.3803